## Computed binding of pairs of molecules (isolated molecules, best geometry found, against the relaxed molecules far apart, machine-learned potential, ±0.004 eV)

pair: interaction energy (eV) | closest contact
- methanol (CO) with methane (C): -0.054 | H···H 2.33 Å
- CO[SiH2]F with furan (c1ccoc1): -0.144 | H···O 2.74 Å
- C#CC[P@@H]C=C with thiophene (c1ccsc1): -0.145 | H···C 2.74 Å
- C[C@@H](F)[SiH3] with hydrogen chloride (Cl): -0.186 | F···H 1.93 Å
- C#C[C@@H](O)S with hydrogen cyanide (C#N): -0.191 | O···H 2.10 Å
- C=C(C)CCBr with furan (c1ccoc1): -0.192 | H···O 2.75 Å
- COCC(C)C with acetone (CC(C)=O): -0.222 | H···H 2.39 Å
- BCCC=C with chloroform (ClC(Cl)Cl): -0.224 | H···H 2.19 Å
- CSC(C)(O)O with bromomethane (CBr): -0.257 | H···Br 2.68 Å
- O=[N+]([O-])/C=C/F with dimethylamine (CNC): -0.275 | H···N 2.16 Å
- C#CCCCN with uracil (O=c1cc[nH]c(=O)[nH]1): -0.482 | N···H 1.88 Å
- OC=O with hydrazine (NN): -0.594 | H···N 1.73 Å